## Calculated bond strengths (isolated molecules, 298.15 K, some bonds left out, from a machine-learned potential, ±0.03 eV)

### COc1ccc(CC(N)(O)C(F)F)cc1

bond,radicals formed,bond dissociation enthalpy (eV)
C-O,methyl radical ([CH3]) + NC(O)(Cc1ccc([O])cc1)C(F)F,2.809
C-O,methoxy radical (C[O]) + NC(O)(Cc1cc[c]cc1)C(F)F,4.420
C-C,COc1cc[c]cc1 + [CH2]C(N)(O)C(F)F,4.597
C-C,[CH2]c1ccc(OC)cc1 + N[C](O)C(F)F,3.244
C-N,COc1ccc(C[C](O)C(F)F)cc1 + amino radical ([NH2]),3.823
C-O,COc1ccc(C[C](N)C(F)F)cc1 + hydroxyl radical ([OH]),4.056
C-C,COc1ccc(C[C](N)O)cc1 + F[CH]F,3.903
C-F,COc1ccc(CC(N)(O)[CH]F)cc1 + fluorine atom ([F]),5.272
C-H,[CH2]Oc1ccc(CC(N)(O)C(F)F)cc1 + hydrogen atom ([H]),4.235
C-H,COc1[c]cc(CC(N)(O)C(F)F)cc1 + hydrogen atom ([H]),4.884
C-H,COc1c[c]c(CC(N)(O)C(F)F)cc1 + hydrogen atom ([H]),4.889
C-H,COc1ccc([CH]C(N)(O)C(F)F)cc1 + hydrogen atom ([H]),3.938
N-H,COc1ccc(CC([NH])(O)C(F)F)cc1 + hydrogen atom ([H]),4.488
O-H,COc1ccc(CC(N)([O])C(F)F)cc1 + hydrogen atom ([H]),4.633
C-H,COc1ccc(CC(N)(O)[C](F)F)cc1 + hydrogen atom ([H]),4.466

### COc1ccc(CC(N)(O)c2ccco2)cc1

bond,radicals formed,bond dissociation enthalpy (eV)
C-O,methyl radical ([CH3]) + NC(O)(Cc1ccc([O])cc1)c1ccco1,2.775
C-O,methoxy radical (C[O]) + NC(O)(Cc1cc[c]cc1)c1ccco1,4.415
C-C,COc1cc[c]cc1 + [CH2]C(N)(O)c1ccco1,4.632
C-C,[CH2]c1ccc(OC)cc1 + N[C](O)c1ccco1,2.732
C-N,COc1ccc(C[C](O)c2ccco2)cc1 + amino radical ([NH2]),3.269
C-O,COc1ccc(C[C](N)c2ccco2)cc1 + hydroxyl radical ([OH]),3.510
C-C,COc1ccc(C[C](N)O)cc1 + [c]1ccco1,4.641
C-H,[CH2]Oc1ccc(CC(N)(O)c2ccco2)cc1 + hydrogen atom ([H]),4.232
C-H,COc1[c]cc(CC(N)(O)c2ccco2)cc1 + hydrogen atom ([H]),4.876
C-H,COc1c[c]c(CC(N)(O)c2ccco2)cc1 + hydrogen atom ([H]),4.879
C-H,COc1ccc([CH]C(N)(O)c2ccco2)cc1 + hydrogen atom ([H]),3.975
N-H,COc1ccc(CC([NH])(O)c2ccco2)cc1 + hydrogen atom ([H]),4.476
O-H,COc1ccc(CC(N)([O])c2ccco2)cc1 + hydrogen atom ([H]),4.649
C-H,COc1ccc(CC(N)(O)c2[c]cco2)cc1 + hydrogen atom ([H]),5.219
C-H,COc1ccc(CC(N)(O)c2c[c]co2)cc1 + hydrogen atom ([H]),5.191
C-H,COc1ccc(CC(N)(O)c2cc[c]o2)cc1 + hydrogen atom ([H]),5.202

### CP(C)C(C)(N)O

bond,radicals formed,bond dissociation enthalpy (eV)
C-P,methyl radical ([CH3]) + C[P]C(C)(N)O,3.269
C-P,C[P]C + C[C](N)O,2.853
C-C,CP(C)[C](N)O + methyl radical ([CH3]),3.576
C-N,C[C](O)P(C)C + amino radical ([NH2]),3.617
C-O,C[C](N)P(C)C + hydroxyl radical ([OH]),3.888
C-H,[CH2]P(C)C(C)(N)O + hydrogen atom ([H]),4.212
C-H,[CH2]C(N)(O)P(C)C + hydrogen atom ([H]),4.357
N-H,CP(C)C(C)([NH])O + hydrogen atom ([H]),4.295